# Effects of one substituent (calculated, isolated molecules, 298.15 K, ±2 kJ/mol)

## Addition of bromine to the C=C bond with BrBr

{"substituent": "methoxymethyl", "molecule": "COCC1=CC1CC(=O)O", "product": "COCC1(Br)C(Br)C1CC(=O)O", "reaction_enthalpy_kj_per_mol": -203.5}
{"substituent": "dimethylamino", "molecule": "CN(C)C1=CC1CC(=O)O", "product": "CN(C)C1(Br)C(Br)C1CC(=O)O", "reaction_enthalpy_kj_per_mol": -202.0}
{"substituent": "trifluoromethoxy", "molecule": "O=C(O)CC1C=C1OC(F)(F)F", "product": "O=C(O)CC1C(Br)C1(Br)OC(F)(F)F", "reaction_enthalpy_kj_per_mol": -195.9}
{"substituent": "ethynyl", "molecule": "C#CC1=CC1CC(=O)O", "product": "C#CC1(Br)C(Br)C1CC(=O)O", "reaction_enthalpy_kj_per_mol": -184.6}
{"substituent": "acetamido", "molecule": "CC(=O)NC1=CC1CC(=O)O", "product": "CC(=O)NC1(Br)C(Br)C1CC(=O)O", "reaction_enthalpy_kj_per_mol": -182.1}

## Bond dissociation enthalpy

{"substituent": "amino", "molecule": "NC1CCN(Br)C(=O)C1", "product": "N[C]1CCN(Br)C(=O)C1 + [H]", "bond_dissociation_enthalpy_kj_per_mol": 383.3}
{"substituent": "chloro", "molecule": "O=C1CC(Cl)CCN1Br", "product": "O=C1C[C](Cl)CCN1Br + [H]", "bond_dissociation_enthalpy_kj_per_mol": 405.6}
{"substituent": "tert-butyl", "molecule": "CC(C)(C)C1CCN(Br)C(=O)C1", "product": "CC(C)(C)[C]1CCN(Br)C(=O)C1 + [H]", "bond_dissociation_enthalpy_kj_per_mol": 407.6}
{"substituent": "bromo", "molecule": "O=C1CC(Br)CCN1Br", "product": "O=C1C[C](Br)CCN1Br + [H]", "bond_dissociation_enthalpy_kj_per_mol": 409.4}
{"substituent": "trifluoromethyl", "molecule": "O=C1CC(C(F)(F)F)CCN1Br", "product": "O=C1C[C](C(F)(F)F)CCN1Br + [H]", "bond_dissociation_enthalpy_kj_per_mol": 418.2}

## Deprotonation enthalpy

{"substituent": "nitro", "molecule": "CS(=O)(=O)N1CC([N+](=O)[O-])CC1=O", "product": "CS(=O)(=O)N1C[C-]([N+](=O)[O-])CC1=O", "deprotonation_enthalpy_kj_per_mol": 1412.4}
{"substituent": "formyl", "molecule": "CS(=O)(=O)N1CC(C=O)CC1=O", "product": "CS(=O)(=O)N1C[C-](C=O)CC1=O", "deprotonation_enthalpy_kj_per_mol": 1445.2}
{"substituent": "acetyl", "molecule": "CC(=O)C1CC(=O)N(S(C)(=O)=O)C1", "product": "CC(=O)[C-]1CC(=O)N(S(C)(=O)=O)C1", "deprotonation_enthalpy_kj_per_mol": 1461.4}
{"substituent": "carboxy", "molecule": "CS(=O)(=O)N1CC(C(=O)O)CC1=O", "product": "CS(=O)(=O)N1C[C-](C(=O)O)CC1=O", "deprotonation_enthalpy_kj_per_mol": 1462.3}
{"substituent": "methylsulfonyl", "molecule": "CS(=O)(=O)C1CC(=O)N(S(C)(=O)=O)C1", "product": "CS(=O)(=O)[C-]1CC(=O)N(S(C)(=O)=O)C1", "deprotonation_enthalpy_kj_per_mol": 1467.2}